Computed tautomeric equilibria (isolated molecules, 298.15 K, ±0.4 kcal/mol)

{"tautomer_a": "CS(=O)c1c[nH]cn1", "tautomer_b": "CS(=O)c1cnc[nH]1", "delta_h_a_to_b_kcal_per_mol": 1.2, "delta_g_a_to_b_kcal_per_mol": 1.1}
{"tautomer_a": "O=NCCCF", "tautomer_b": "ON=CCCF", "delta_h_a_to_b_kcal_per_mol": -15.1, "delta_g_a_to_b_kcal_per_mol": -14.9}
{"tautomer_a": "NCCC(O)=Nc1cccc(Cl)c1", "tautomer_b": "NCCC(=O)Nc1cccc(Cl)c1", "delta_h_a_to_b_kcal_per_mol": -11.7, "delta_g_a_to_b_kcal_per_mol": -11.9}
{"tautomer_a": "NCC=C(O)Nc1cccc(Cl)c1", "tautomer_b": "NCCC(=O)Nc1cccc(Cl)c1", "delta_h_a_to_b_kcal_per_mol": -21.2, "delta_g_a_to_b_kcal_per_mol": -21.4}
{"tautomer_a": "NC(O)=CC#CCCO", "tautomer_b": "NC(=O)CC#CCCO", "delta_h_a_to_b_kcal_per_mol": -16.2, "delta_g_a_to_b_kcal_per_mol": -16.0}
{"tautomer_a": "N=C(O)CC#CCCO", "tautomer_b": "NC(=O)CC#CCCO", "delta_h_a_to_b_kcal_per_mol": -12.3, "delta_g_a_to_b_kcal_per_mol": -12.2}